Molecules in contact, computed (isolated molecules, best geometry found, against the relaxed molecules far apart, ±0.1 kcal/mol)

pair                        interaction energy (kcal/mol)  closest contact
CCC(Cl)Cl with N#Cc1ccccc1  -4.4                           H···N 2.48 Å